**Interaction energies, calculated (gas phase, molecules kept rigid in the shapes that they have in contact, zero with the same shapes far apart, machine-learned potential, ±0.4 kJ/mol)**

CC1=CCCC1 and c1cc[nH]c1, C···H

distance (Å),interaction energy (kJ/mol)
1.99,-9.9
2.19,-19.0
2.39,-21.1
2.59,-20.0
2.79,-17.6
3.09,-13.5
3.39,-10.0
3.89,-5.9
4.39,-3.6
5.39,-1.4
6.39,-0.7
8.39,-0.2

CC[C@@H](Cl)C#N and CSC, C···S

distance (Å),interaction energy (kJ/mol)
3.08,-16.1
3.28,-23.8
3.48,-25.6
3.68,-24.5
3.88,-22.0
4.18,-17.8
4.48,-13.9
4.98,-9.1
5.48,-6.0
6.48,-2.9
7.48,-1.5
9.48,-0.6